Geometry (calculated, gas phase, Å, at the energy minimum)

C[C@@H]1[C@H](Br)[C@@H](C(F)F)[C@H](OC(F)(F)F)[C@@H]1CN[Si](C)(C)C, C12H21BrF5NOSi

Rotational constants (GHz): 0.287, 0.150, 0.130

42
C[C@@H]1[C@H](Br)[C@@H](C(F)F)[C@H](OC(F)(F)F)[C@@H]1CN[Si](C)(C)C C12H21BrF5NOSi
F -3.188 -0.229 -0.179
H -1.158 0.923 0.120
N -0.133 -1.418 -1.326
H 1.569 1.935 2.031
F -0.087 3.187 0.738
H 2.433 -0.244 1.915
H 1.187 -2.293 2.559
H 0.461 1.728 -3.622
C 0.625 -0.190 0.707
H 1.134 0.548 0.078
C 0.114 1.258 -2.699
H 0.627 1.748 -1.870
H 2.801 -0.439 -2.055
H -1.603 -1.178 -4.035
O -1.642 -0.656 1.366
H -1.159 1.093 3.010
H -0.267 -0.785 -5.109
H -0.322 -2.360 -4.306
H -1.125 -1.562 -1.221
H -0.552 3.511 2.648
C -2.944 -0.476 1.115
C -0.516 1.382 2.180
H 0.121 -2.277 0.550
F -3.474 0.534 1.806
C -0.749 0.422 0.994
H 1.609 -1.823 -0.254
H -0.134 -1.320 3.197
F -3.580 -1.587 1.448
Br 1.287 1.571 4.433
C 0.936 -1.329 2.997
C 1.353 -0.199 2.066
C -0.806 2.823 1.843
C 2.248 -0.896 -2.878
F -2.112 2.991 1.528
H -0.952 1.478 -2.602
C 0.581 -1.506 -0.065
H 1.461 -1.245 3.947
H 2.472 -1.963 -2.884
H 2.635 -0.465 -3.803
C 0.963 1.197 2.552
C -0.528 -1.297 -4.181
Si 0.414 -0.591 -2.738

C[C@@H]1[C@@H](NCc2cccc([C@H](N)O)c2)[C@@H](NN)O[C@H]1Br, C13H21BrN4O2

Rotational constants (GHz): 0.415, 0.201, 0.164

41
C[C@@H]1[C@@H](NCc2cccc([C@H](N)O)c2)[C@@H](NN)O[C@H]1Br C13H21BrN4O2
C -1.091 1.848 0.616
C 0.997 -1.241 -2.191
N 3.194 -3.675 1.961
H 2.431 -4.256 2.291
H -4.778 1.100 1.040
H 0.270 -0.441 1.750
H 1.424 -0.299 -2.534
H -0.576 -3.034 -0.983
H -3.807 0.991 -1.712
H 0.966 1.695 2.417
H -0.303 -0.313 -0.747
H 0.194 -1.516 -2.874
Br -1.568 -2.112 1.085
H -1.466 1.476 1.560
C 2.145 -2.194 0.501
H -3.386 0.278 0.747
H 2.249 1.639 1.215
C -3.494 2.106 -0.147
H -2.213 2.986 -2.363
N -3.778 1.196 0.926
C 1.595 -0.787 0.240
C 0.753 2.411 -0.817
H 2.851 -2.515 -0.262
H -3.894 3.082 0.130
H 1.819 2.478 -0.995
C 0.466 -1.080 -0.768
N 1.198 -0.133 1.481
C -1.998 2.215 -0.373
H 1.767 -2.010 -2.250
C 1.223 1.329 1.423
N 2.755 -2.339 1.755
C 0.286 1.917 0.395
H 3.912 -3.655 2.670
C -0.146 2.806 -1.806
H 2.167 -1.966 2.489
C -1.513 2.698 -1.592
H 2.377 -0.182 -0.220
O -4.172 1.811 -1.368
C -0.054 -2.416 -0.260
O 0.976 -3.089 0.318
H 0.222 3.190 -2.748

C[C@@H]1[C@H](NCc2cccc([C@@H](N)O)c2)[C@@H](NN)O[C@@H]1Br, C13H21BrN4O2

Rotational constants (GHz): 0.501, 0.166, 0.157

41
C[C@@H]1[C@H](NCc2cccc([C@@H](N)O)c2)[C@@H](NN)O[C@@H]1Br C13H21BrN4O2
H -0.527 3.378 3.031
H -0.292 -0.307 -3.377
H -3.381 0.477 -0.531
H -0.795 1.386 -0.451
H 1.895 -2.434 -3.224
H 1.246 1.707 0.587
H -2.513 -0.008 0.758
Br -0.257 -3.917 -2.024
H -2.401 2.123 1.363
C 0.212 -1.133 -2.864
C 1.453 -0.254 1.401
H 1.441 -2.130 2.448
H 0.617 3.783 0.978
C -0.924 -2.085 -2.542
H -0.921 4.285 0.804
H -0.713 -1.019 0.251
N -2.584 0.716 0.044
H 0.937 0.435 -1.560
O -1.621 -1.530 -1.502
H 1.328 -2.285 -0.586
C 1.344 -1.645 -3.726
C 1.035 -1.127 2.403
C -0.784 -0.616 -0.765
H 0.961 -2.030 -4.671
H -1.268 0.846 3.932
O -2.151 2.674 2.130
H -1.594 -2.324 -3.360
C 0.919 1.032 1.367
C -0.490 0.546 3.243
C -0.756 2.790 2.136
N 1.651 -1.361 -0.843
H -0.246 -1.403 4.103
H 3.088 -1.420 0.636
H 2.038 -0.834 -3.945
C -0.074 1.436 2.253
N -0.341 3.461 0.906
C 2.343 -0.713 0.270
C 0.590 -0.596 -1.472
N -1.425 0.671 -0.796
H 2.882 0.148 -0.131
C 0.076 -0.722 3.328

C[C@@H]1[C@H](/C=N\O)CCC[C@@H]1C#Cc1ncns1, C12H15N3OS

Rotational constants (GHz): 0.913, 0.163, 0.149

32
C[C@@H]1[C@H](/C=N\O)CCC[C@@H]1C#Cc1ncns1 C12H15N3OS
C -0.979 0.684 -2.465
H 1.756 0.829 1.955
H -2.009 0.106 0.903
C -1.384 0.993 1.016
C -0.922 1.133 2.462
H -0.202 -1.736 -0.857
H -0.776 -1.824 0.805
O 3.808 -0.214 1.290
C 0.005 -0.008 2.864
C -0.610 0.801 -1.319
H -0.391 2.082 2.578
C 2.125 -1.203 2.335
H 4.743 -0.403 1.194
H 1.749 -2.027 2.931
H -1.993 1.849 0.724
N -1.248 -0.444 -4.598
H -0.548 -0.951 2.865
C 0.104 -1.654 0.185
H -1.790 -0.887 -6.595
H -1.786 1.171 3.126
N -2.441 0.986 -5.983
C 1.195 -0.108 1.910
C 0.746 -0.295 0.445
H 0.369 0.143 3.882
C -1.433 0.588 -3.802
C -0.178 0.885 0.073
N 3.370 -1.298 2.072
H 0.410 1.803 0.179
H 0.816 -2.453 0.387
C -1.830 -0.163 -5.796
H 1.638 -0.221 -0.179
S -2.315 1.838 -4.585